## Computed enthalpies of isomers of C13H14N2O2 (gas phase, 298.15 K, machine-learned potential, ±1.1 kJ/mol)

isomer	ΔH relative to the lowest isomer listed (kJ/mol)
N#C[C@H]1CC[C@H](C(=O)Nc2ccccc2O)C1	0.0
N#C[C@H]1CC[C@@H](C(=O)Nc2ccccc2O)C1	1.6